# Tautomers, calculated (gas phase, 298.15 K, machine-learned potential, ±0.02 eV)

tautomer A: tautomer B | ΔH (A to B) (eV) | ΔG (A to B) (eV) | B at equilibrium (%)
C=C(O)OC1CC(C(C)C)CO1: CC(=O)OC1CC(C(C)C)CO1 | -1.059 | -1.101 | >99